Computed isomers of C10H18O2 (gas phase, 298.15 K, machine-learned potential, ±0.2 kcal/mol)

{"isomer": "CC(=O)C[C@H]1CC[C@H](CCO)C1", "enthalpy_above_the_lowest_of_these_kcal_per_mol": 0.1}
{"isomer": "CC(=O)C[C@H]1CC[C@@H](CCO)C1", "enthalpy_above_the_lowest_of_these_kcal_per_mol": 0.0}